# Calculated isomers (gas phase, 298.15 K)

## C3H7ClO (±0.2 kcal/mol)

isomer	enthalpy above the lowest of these (kcal/mol)
C[C@H](O)CCl	1.2
CC[C@H](O)Cl	0.0

## C5H11ClOSi (±0.4 kcal/mol)

isomer	enthalpy above the lowest of these (kcal/mol)
C[Si](C)(C)CC(=O)Cl	0.0
C[Si](C)(C)O/C=C\Cl	0.7
C[Si](C)(C)C(=O)CCl	19.9

## C4H7ClO (±0.16 kcal/mol)

isomer	enthalpy above the lowest of these (kcal/mol)
CC/C(O)=C\Cl	4.4
CC/C(O)=C/Cl	0.0

## C10H6N4 (±0.6 kcal/mol)

isomer	enthalpy above the lowest of these (kcal/mol)
c1cnc2c(c1)ccc1nncnc12	0.0
c1cc2cc3nncnc3cc2cn1	6.1

## C6H13NO3Si (±0.5 kcal/mol)

isomer	enthalpy above the lowest of these (kcal/mol)
CC(=O)N(C(=O)O)[Si](C)(C)C	0.0
C[Si](C)(C)N(C(=O)O)[C@H]1CO1	36.3

## C6H8O3 (±0.19 kcal/mol)

isomer	enthalpy above the lowest of these (kcal/mol)
O=C(O)C/C=C/[C@H]1CO1	0.0
O=C(O)C/C=C\[C@H]1CO1	1.1

## C6H11NO4S (±0.5 kcal/mol)

isomer	enthalpy above the lowest of these (kcal/mol)
CC(=O)N/C=C\[C@H](O)S(C)(=O)=O	0.0
COC(C#N)(CS(C)(=O)=O)OC	33.3
COC(CC#N)(OC)S(C)(=O)=O	30.6

## C9H15N5O (±0.2 kcal/mol)

isomer	enthalpy above the lowest of these (kcal/mol)
CO[C@]1(C)CC[C@@H](/N=C/c2nn[nH]n2)C1	0.0
CO[C@]1(C)CC[C@H](/N=C\c2nn[nH]n2)C1	2.7
CO[C@]1(C)CC[C@H](/N=C/c2nn[nH]n2)C1	0.9
CO[C@]1(C)CC[C@@H](/N=C\c2nn[nH]n2)C1	2.5